Computed tautomeric equilibria (isolated molecules, 298.15 K, machine-learned potential, ±0.018 eV)

tautomer A	tautomer B	ΔH (A to B) (eV)	ΔG (A to B) (eV)
CC(O)=CC(N)CCN	CC(=O)CC(N)CCN	-0.260	-0.304
C=C(O)CC(N)CCN	CC(=O)CC(N)CCN	-0.303	-0.376